Heats of reaction (calculated, isolated molecules, 298.15 K, ±0.5 kcal/mol)

reaction: reaction enthalpy (kcal/mol); ΔG (kcal/mol)
O=C(CBr)NCO + C (methane) ⇌ CBr (bromomethane) + CC(=O)NCO: 1.8; 0.1
O=C(CBr)NCO + ClCl (chlorine) ⇌ O=C(CBr)NC(O)Cl + Cl (hydrogen chloride): -30.9; -29.9
O=C(CBr)NCO + O (water) ⇌ NCO + O=C(O)CBr: 9.3; 7.7
O=C(CBr)NCO + ClCl (chlorine) ⇌ O=C(NCO)C(Cl)Br + Cl (hydrogen chloride): -23.2; -22.6